Heats of reaction, computed (gas phase, 298.15 K, ±0.7 kcal/mol):

reaction: ΔH (kcal/mol)
CC(C)(CC(F)(F)F)c1[nH]ncc1S + C → CC + CC(CC(F)(F)F)c1[nH]ncc1S: 3.0
CC(C)(CC(F)(F)F)c1[nH]ncc1S + O[N+](=O)[O-] → CC(C)(CC(F)(F)F)c1[nH]nc([N+](=O)[O-])c1S + O: -25.6
CC(C)(CC(F)(F)F)c1[nH]ncc1S + ClCl → CC(C)(CC(F)(F)F)c1[nH]nc(Cl)c1S + Cl: -27.9
CC(C)(CC(F)(F)F)c1[nH]ncc1S + ClCl → CC(CCl)(CC(F)(F)F)c1[nH]ncc1S + Cl: -27.4
CC(C)(CC(F)(F)F)c1[nH]ncc1S + ClCl → CC(C)(c1[nH]ncc1S)C(Cl)C(F)(F)F + Cl: -24.0
CS(=O)(=O)C1=CC(=O)OC1=O + Br → CS(=O)(=O)C1(Br)CC(=O)OC1=O: -15.1
CS(=O)(=O)C1=CC(=O)OC1=O + O → CS(=O)(=O)C1C(=O)OC(=O)C1O: -10.5
CS(=O)(=O)C1=CC(=O)OC1=O + [H][H] → CS(=O)(=O)C1CC(=O)OC1=O: -33.9
CS(=O)(=O)C1=CC(=O)OC1=O + O → CS(=O)(=O)C1(O)CC(=O)OC1=O: -13.7
CS(=O)(=O)C1=CC(=O)OC1=O + BrBr → CS(=O)(=O)C1(Br)C(=O)OC(=O)C1Br: -17.8
CS(=O)(=O)C1=CC(=O)OC1=O + Br → CS(=O)(=O)C1C(=O)OC(=O)C1Br: -14.5
CS(=O)(=O)C1=CC(=O)OC1=O + ClCl → O=C1C=C(S(=O)(=O)CCl)C(=O)O1 + Cl: -22.4
CS(=O)(=O)C1=CC(=O)OC1=O + Cl → CS(=O)(=O)C1(Cl)CC(=O)OC1=O: -13.0
C#Cc1cc(Cc2ccccc2)[nH]n1 + C → C#C + Cc1cc(Cc2ccccc2)[nH]n1: 5.9
C#Cc1cc(Cc2ccccc2)[nH]n1 + ClCl → C#Cc1cc(Cc2cccc(Cl)c2)[nH]n1 + Cl: -29.1
C#Cc1cc(Cc2ccccc2)[nH]n1 + ClCl → C#Cc1cc(C(Cl)c2ccccc2)[nH]n1 + Cl: -27.6
C#Cc1cc(Cc2ccccc2)[nH]n1 + ClCl → C#Cc1cc(Cc2ccccc2Cl)[nH]n1 + Cl: -29.9
C#Cc1cc(Cc2ccccc2)[nH]n1 + [H][H] → C=Cc1cc(Cc2ccccc2)[nH]n1: -43.2
C#Cc1cc(Cc2ccccc2)[nH]n1 + C → C#Cc1cc(C)[nH]n1 + Cc1ccccc1: 2.8
C#Cc1cc(Cc2ccccc2)[nH]n1 + O[N+](=O)[O-] → C#Cc1cc(Cc2ccc([N+](=O)[O-])cc2)[nH]n1 + O: -29.7
C#Cc1cc(Cc2ccccc2)[nH]n1 + O[N+](=O)[O-] → C#Cc1n[nH]c(Cc2ccccc2)c1[N+](=O)[O-] + O: -27.5
CP(C)C(O)C(=O)CO + NO → CP(C)C(O)C(CO)=NO + O: -7.6
CP(C)C(O)C(=O)CO + CO → COC(O)(CO)C(O)P(C)C: -7.1
CP(C)C(O)C(=O)CO → CP(C)C(=O)C(=O)CO + [H][H]: 22.2
CP(C)C(O)C(=O)CO + C → CC(=O)C(O)P(C)C + CO: 5.2
CP(C)C(O)C(=O)CO + CN → CN=C(CO)C(O)P(C)C + O: -0.4
CP(C)C(O)C(=O)CO + ClCl → CP(C)C(O)C(=O)C(O)Cl + Cl: -31.1
CP(C)C(O)C(=O)CO → CP(C)C(O)C(=O)C=O + [H][H]: 25.1
CP(C)C(O)C(=O)CO + [H][H] → CP(C)C(O)C(O)CO: -13.0
CN(C)c1nccc(-c2cccs2)n1 + ClCl → CN(CCl)c1nccc(-c2cccs2)n1 + Cl: -32.3
CN(C)c1nccc(-c2cccs2)n1 + ClCl → CN(C)c1nccc(-c2ccc(Cl)s2)n1 + Cl: -25.8
CN(C)c1nccc(-c2cccs2)n1 + O[N+](=O)[O-] → CN(C)c1nc(-c2cccs2)cc([N+](=O)[O-])n1 + O: -29.1
CN(C)c1nccc(-c2cccs2)n1 + ClCl → CN(C)c1nccc(-c2cc(Cl)cs2)n1 + Cl: -27.8
CN(C)c1nccc(-c2cccs2)n1 + O[N+](=O)[O-] → CN(C)c1nccc(-c2cc([N+](=O)[O-])cs2)n1 + O: -29.3
COC(CN)=NCc1ccc(C)cc1 + ClCl → COC(CN)=NCc1ccc(C)c(Cl)c1 + Cl: -29.8
COC(CN)=NCc1ccc(C)cc1 + ClCl → Cc1ccc(CN=C(CN)OCCl)cc1 + Cl: -29.1
COC(CN)=NCc1ccc(C)cc1 + [H][H] → COC(CN)NCc1ccc(C)cc1: -14.8
COC(CN)=NCc1ccc(C)cc1 + O[N+](=O)[O-] → COC(CN)=NCc1ccc(C)c([N+](=O)[O-])c1 + O: -27.8
COC(CN)=NCc1ccc(C)cc1 + C → CCN + COC=NCc1ccc(C)cc1: 6.5
COC(CN)=NCc1ccc(C)cc1 + ClCl → COC(CN)=NCc1ccc(C)cc1Cl + Cl: -29.2
COC(CN)=NCc1ccc(C)cc1 + C → CN=C(CN)OC + Cc1ccc(C)cc1: 5.1
COC(CN)=NCc1ccc(C)cc1 + O[N+](=O)[O-] → COC(CN)=NCc1ccc(C)cc1[N+](=O)[O-] + O: -29.0
FC(F)(F)OCCC(Br)Br + Cl → FC(F)(F)OCCC(Cl)Br + Br: 1.6
FC(F)(F)OCCC(Br)Br + ClCl → FC(F)(F)OCCC(Cl)(Br)Br + Cl: -21.6
FC(F)(F)OCCC(Br)Br + C → BrCBr + CCCOC(F)(F)F: 5.7
FC(F)(F)OCCC(Br)Br + N → NC(Br)CCOC(F)(F)F + Br: -4.8
FC(F)(F)OCCC(Br)Br + ClCl → FC(F)(F)OCC(Cl)C(Br)Br + Cl: -25.6
FC(F)(F)OCCC(Br)Br + C → CCC(Br)Br + COC(F)(F)F: 4.5
FC(F)(F)OCCC(Br)Br → FC(F)(F)OCC=CBr + Br: 16.7
COCNCC1CC1 + C → CC1CC1 + CNCOC: 5.2
COCNCC1CC1 + [H][H] → COCNCC(C)C: -37.2
COCNCC1CC1 + [H][H] → CCCCNCOC: -35.4
COCNCC1CC1 + ClCl → COCNC(Cl)C1CC1 + Cl: -33.0
COCNCC1CC1 + ClCl → ClCOCNCC1CC1 + Cl: -32.5
CCCC=CC(=O)O + Cl → CCCC(Cl)CC(=O)O: -13.7
CCCC=CC(=O)O + CN → CCCC=CC(=O)NC + O: -6.2
CCCC=CC(=O)O + Br → CCCCC(Br)C(=O)O: -11.8
CCCC=CC(=O)O → C=CCCC + O=C=O: -3.5
CCCC=CC(=O)O + [H][H] → CCCCCC(=O)O: -27.2
CCCC=CC(=O)O + O → CCCC(O)CC(=O)O: -11.4
CCCC=CC(=O)O + CO → CCCC=CC(=O)OC + O: -4.9
CCCC=CC(=O)O + O → CCCCC(O)C(=O)O: -8.3
CC(=O)c1cccc(C(=O)NCO)c1 + CN → CN=C(C)c1cccc(C(=O)NCO)c1 + O: -0.3
CC(=O)c1cccc(C(=O)NCO)c1 + C → CC=O + Cc1cccc(C(=O)NCO)c1: 10.0
CC(=O)c1cccc(C(=O)NCO)c1 + O[N+](=O)[O-] → CC(=O)c1cc(C(=O)NCO)cc([N+](=O)[O-])c1 + O: -28.4
CC(=O)c1cccc(C(=O)NCO)c1 + O[N+](=O)[O-] → CC(=O)c1cccc(C(=O)NCO)c1[N+](=O)[O-] + O: -19.8
CC(=O)c1cccc(C(=O)NCO)c1 + C#N → CC(O)(C#N)c1cccc(C(=O)NCO)c1: -7.3
CC(=O)c1cccc(C(=O)NCO)c1 + ClCl → CC(=O)c1cccc(C(=O)NCO)c1Cl + Cl: -20.2
CC(=O)c1cccc(C(=O)NCO)c1 + C → CC(=O)c1cccc(C)c1 + O=CNCO: 9.1
CC(=O)c1cccc(C(=O)NCO)c1 → CC(=O)c1cccc(C(=O)NC=O)c1 + [H][H]: 11.2
CC(=O)OC1CCCC1C=O + ClCl → CC(=O)OC1(Cl)CCCC1C=O + Cl: -28.0
CC(=O)OC1CCCC1C=O + CN → CN=CC1CCCC1OC(C)=O + O: -3.5
CC(=O)OC1CCCC1C=O + NO → CC(=O)OC1CCCC1C=NO + O: -12.4
CC(=O)OC1CCCC1C=O + O → CC(=O)O + O=CC1CCCC1O: 3.6
CC(=O)OC1CCCC1C=O + C → C=O + CC(=O)OC1CCCC1C: 10.7
CC(=O)OC1CCCC1C=O + C#N → CC(=O)OC1CCCC1C(O)C#N: -16.7
CC(=O)OC1CCCC1C=O + OO → CC(=O)OC1CCCC1C(=O)O + O: -89.4
CC(=O)OC1CCCC1C=O + C → CC + O=COC1CCCC1C=O: 10.4